Vibrations, computed (isolated molecules, harmonic)

**c1ccc(CCCC[C@@H]2CO2)cc1, C12H16O**

Vibrational wavenumbers, cm⁻¹: 32, 33, 66, 80, 104, 173, 201, 278, 283, 342, 379, 401, 412, 502, 518, 598, 629, 713, 741, 761, 775, 821, 833, 862, 863, 909, 929, 950, 964, 989, 1005, 1018, 1025, 1050, 1055, 1088, 1102, 1117, 1136, 1160, 1170, 1174, 1186, 1198, 1236, 1237, 1285, 1292, 1310, 1334, 1341, 1358, 1366, 1390, 1402, 1459, 1480, 1488, 1490, 1496, 1504, 1533, 1535, 1632, 1654, 3022, 3030, 3037, 3039, 3062, 3077, 3086, 3099, 3111, 3120, 3166, 3168, 3183, 3192, 3204, 3205
Zero-point energy: 665.4 kJ/mol
Entropy at 298.15 K (vibrations below 60 cm^-1 counted as 60): 464.1 J/(mol K)
Rotational constants (GHz): 1.671, 0.398, 0.337

**c1ccc(CCCCCc2ccccc2)cc1, C17H20**

Vibrational wavenumbers, cm⁻¹: 11, 24, 29, 47, 50, 112, 142, 152, 191, 247, 259, 353, 357, 411, 411, 416, 422, 496, 509, 575, 578, 629, 629, 710, 711, 737, 757, 762, 773, 805, 832, 858, 860, 900, 908, 931, 932, 970, 986, 987, 1003, 1003, 1018, 1019, 1031, 1050, 1051, 1064, 1072, 1093, 1108, 1119, 1152, 1172, 1173, 1192, 1198, 1199, 1233, 1234, 1255, 1282, 1317, 1329, 1336, 1339, 1355, 1359, 1372, 1376, 1382, 1414, 1486, 1487, 1488, 1488, 1496, 1497, 1509, 1533, 1533, 1632, 1632, 1654, 1654, 3014, 3017, 3025, 3034, 3034, 3048, 3060, 3075, 3082, 3085, 3165, 3165, 3168, 3170, 3184, 3184, 3192, 3193, 3206, 3206
Zero-point energy: 850.3 kJ/mol
Entropy at 298.15 K (vibrations below 60 cm^-1 counted as 60): 521.6 J/(mol K)
Rotational constants (GHz): 0.891, 0.205, 0.188

**c1ccc(CCCc2ccccc2)cc1, C15H16**

Vibrational wavenumbers, cm⁻¹: 20, 27, 57, 68, 103, 198, 214, 303, 352, 373, 411, 411, 416, 485, 493, 549, 594, 628, 629, 708, 714, 743, 750, 763, 799, 840, 860, 863, 886, 927, 932, 987, 989, 995, 1004, 1005, 1018, 1020, 1020, 1050, 1051, 1075, 1099, 1114, 1168, 1172, 1178, 1189, 1200, 1200, 1232, 1233, 1297, 1321, 1333, 1351, 1359, 1372, 1389, 1391, 1484, 1485, 1490, 1495, 1497, 1534, 1534, 1632, 1632, 1654, 1654, 3031, 3035, 3040, 3072, 3084, 3088, 3166, 3167, 3171, 3173, 3184, 3184, 3192, 3193, 3205, 3205
Zero-point energy: 701.1 kJ/mol
Entropy at 298.15 K (vibrations below 60 cm^-1 counted as 60): 466.0 J/(mol K)
Rotational constants (GHz): 1.279, 0.349, 0.299

**c1ccc(OCCC[C@@H]2CO2)cc1, C11H14O2**

Vibrational wavenumbers, cm⁻¹: 30, 43, 52, 94, 109, 175, 193, 241, 266, 403, 409, 420, 445, 500, 516, 615, 622, 703, 750, 765, 797, 831, 845, 870, 897, 918, 965, 974, 978, 996, 1015, 1042, 1048, 1084, 1099, 1111, 1124, 1162, 1170, 1171, 1184, 1194, 1238, 1267, 1282, 1292, 1315, 1330, 1336, 1359, 1404, 1426, 1462, 1479, 1491, 1495, 1521, 1536, 1537, 1636, 1653, 3005, 3036, 3043, 3058, 3083, 3102, 3111, 3124, 3184, 3190, 3204, 3206, 3212, 3222
Zero-point energy: 602.1 kJ/mol
Entropy at 298.15 K (vibrations below 60 cm^-1 counted as 60): 462.1 J/(mol K)
Rotational constants (GHz): 2.854, 0.266, 0.255